Calculated conformers of CC(=O)NCCN(/C=C\c1ccoc1)[C@@]1(F)SCC[C@H]1C(N)=O (gas phase, atoms numbered as in the SMILES, hydrogens last, from a machine-learned potential, ±0.4 kJ/mol)

conformer  shape                                                                                                                    energy above the lowest (kJ/mol)
1          C1-C2-N4-C5 180°; C2-N4-C5-C6 -76°; N4-C5-C6-N7 172°; C5-C6-N7-C8 81°; C6-N7-C8-C9 67°; hydrogen bond N22-H···O3 2.02 Å  0.0
2          C1-C2-N4-C5 167°; C2-N4-C5-C6 -73°; N4-C5-C6-N7 -59°; C5-C6-N7-C8 -71°; C6-N7-C8-C9 125°                                 24.4
3          C1-C2-N4-C5 -177°; C2-N4-C5-C6 70°; N4-C5-C6-N7 72°; C5-C6-N7-C8 65°; C6-N7-C8-C9 71°                                    27.2
4          C1-C2-N4-C5 180°; C2-N4-C5-C6 80°; N4-C5-C6-N7 -174°; C5-C6-N7-C8 76°; C6-N7-C8-C9 78°                                   31.6
5          C1-C2-N4-C5 -179°; C2-N4-C5-C6 84°; N4-C5-C6-N7 177°; C5-C6-N7-C8 -74°; C6-N7-C8-C9 108°                                 34.2